Acidities, computed (gas phase, 298.15 K, machine-learned potential, ±0.4 kcal/mol)

CSCCCCCCN

ion formed: atom, deprotonation enthalpy (kcal/mol)
- CSCCCCCC[NH-]: N, 393.3

SC1CCCSC1

- [S-]C1CCCSC1: S, 347.2

CNC(=O)CCF

- C[N-]C(=O)CCF: N, 355.3